Reaction enthalpies from bond strengths, calculated (gas phase, 298.15 K, bond dissociation enthalpies in kJ/mol, from a machine-learned potential, ±2 kJ/mol)

N=C(CCl)OCC(=O)O + O → O=C(O)O + COC(=N)CCl
Broken: C-C in N=C(CCl)OCC(=O)O 377.3, O-H in O 496.4
Formed: C-O in O=C(O)O 465.2, C-H in COC(=N)CCl 416.5
ΔH = 873.7 - 881.7 = -8.0 kJ/mol

COC(=O)c1nc(F)c[nH]1 + CCl → CF + COC(=O)c1nc(Cl)c[nH]1
Broken: F-C in COC(=O)c1nc(F)c[nH]1 541.2, C-Cl in CCl 349.7
Formed: F-C in CF 461.5, C-Cl in COC(=O)c1nc(Cl)c[nH]1 417.1
ΔH = 890.9 - 878.6 = 12.3 kJ/mol